Reaction enthalpies from bond strengths, calculated (gas phase, 298.15 K, bond dissociation enthalpies in kJ/mol, machine-learned potential, ±2 kJ/mol)

C=CCC(N)C(=O)NCCl + C -> CCCl + C=CCC(N)C(N)=O: ΔH -5 kJ/mol
  broken: C-N in C=CCC(N)C(=O)NCCl 410, C-H in C 438
  formed: C-C in CCCl 373, N-H in C=CCC(N)C(N)=O 480

C=CCC(N)C(=O)NCS(C)(=O)=O + [H][H] -> C=CCC(N)C=O + CS(=O)(=O)CN: ΔH 56 kJ/mol
  broken: C-N in C=CCC(N)C(=O)NCS(C)(=O)=O 417, H-H in [H][H] 435
  formed: C-H in C=CCC(N)C=O 369, N-H in CS(=O)(=O)CN 427

C=CCNC(=O)C(N)C(=O)OC + C -> CNC(=O)C(N)C(=O)OC + C=CC: ΔH 15 kJ/mol
  broken: N-C in C=CCNC(=O)C(N)C(=O)OC 353, C-H in C 438
  formed: N-C in CNC(=O)C(N)C(=O)OC 410, C-H in C=CC 366